**Conformers (calculated, gas phase, atoms numbered as in the SMILES, hydrogens last, ±0.1 kcal/mol)**

COC(=O)N1CCCCC[C@H]1CO:

{"conformer": "1", "shape": "C1-O2-C3-O4 1°; O2-C3-N5-C6 -12°; C10-C11-C12-O13 178°; C11-C12-O13-H30 -32°", "energy_above_the_lowest_kcal_per_mol": 0.00}
{"conformer": "2", "shape": "C1-O2-C3-O4 3°; O2-C3-N5-C6 14°; C10-C11-C12-O13 -178°; C11-C12-O13-H30 28°; hydrogen bond O13-H···O4 2.09 Å", "energy_above_the_lowest_kcal_per_mol": 0.94}
{"conformer": "3", "shape": "C1-O2-C3-O4 1°; O2-C3-N5-C6 -7°; C10-C11-C12-O13 -67°; C11-C12-O13-H30 -64°", "energy_above_the_lowest_kcal_per_mol": 1.13}
{"conformer": "4", "shape": "C1-O2-C3-O4 2°; O2-C3-N5-C6 -172°; C10-C11-C12-O13 34°; C11-C12-O13-H30 63°", "energy_above_the_lowest_kcal_per_mol": 1.22}
{"conformer": "5", "shape": "C1-O2-C3-O4 -2°; O2-C3-N5-C6 172°; C10-C11-C12-O13 -172°; C11-C12-O13-H30 -47°", "energy_above_the_lowest_kcal_per_mol": 1.80}

COC(=O)N1CCCc2nnc(OC)nc21:

{"conformer": "1", "shape": "C1-O2-C3-O4 -6°; O2-C3-N5-C6 161°; N11-C12-O13-C14 1°", "energy_above_the_lowest_kcal_per_mol": 0.00}
{"conformer": "2", "shape": "C1-O2-C3-O4 5°; O2-C3-N5-C6 -162°; N11-C12-O13-C14 179°", "energy_above_the_lowest_kcal_per_mol": 1.01}
{"conformer": "3", "shape": "C1-O2-C3-O4 -1°; O2-C3-N5-C6 -5°; N11-C12-O13-C14 -180°", "energy_above_the_lowest_kcal_per_mol": 2.32}

COC(=O)N1CN[C@H]2CCCC[C@]23CCC[C@H]13:

{"conformer": "1", "shape": "C1-O2-C3-O4 -1°; O2-C3-N5-C6 175°; N7 on C8 axial; C14 on C13 axial; C17 on C13 equatorial", "energy_above_the_lowest_kcal_per_mol": 0.00}
{"conformer": "2", "shape": "C1-O2-C3-O4 -1°; O2-C3-N5-C6 180°; N7 on C8 axial; C14 on C13 axial; C17 on C13 equatorial", "energy_above_the_lowest_kcal_per_mol": 0.03}
{"conformer": "3", "shape": "C1-O2-C3-O4 1°; O2-C3-N5-C6 -7°; N7 on C8 axial; C14 on C13 axial; C17 on C13 equatorial", "energy_above_the_lowest_kcal_per_mol": 0.09}
{"conformer": "4", "shape": "C1-O2-C3-O4 0°; O2-C3-N5-C6 -176°", "energy_above_the_lowest_kcal_per_mol": 6.42}
{"conformer": "5", "shape": "C1-O2-C3-O4 -1°; O2-C3-N5-C6 176°", "energy_above_the_lowest_kcal_per_mol": 6.43}

COC(=O)N1CNC[C@H](O)[C@@H]1OC(F)(F)F:

{"conformer": "1", "shape": "C1-O2-C3-O4 3°; O2-C3-N5-C6 175°; C8-C9-O10-H26 -69°; C9-C11-O12-C13 160°; C11-O12-C13-F14 67°", "energy_above_the_lowest_kcal_per_mol": 0.00}
{"conformer": "2", "shape": "C1-O2-C3-O4 3°; O2-C3-N5-C6 176°; C8-C9-O10-H26 176°; C9-C11-O12-C13 157°; C11-O12-C13-F14 -55°", "energy_above_the_lowest_kcal_per_mol": 2.62}
{"conformer": "3", "shape": "C1-O2-C3-O4 3°; O2-C3-N5-C6 175°; C8-C9-O10-H26 62°; C9-C11-O12-C13 158°; C11-O12-C13-F14 67°", "energy_above_the_lowest_kcal_per_mol": 2.82}
{"conformer": "4", "shape": "C1-O2-C3-O4 1°; O2-C3-N5-C6 -5°; C8-C9-O10-H26 65°; C9-C11-O12-C13 156°; C11-O12-C13-F14 66°", "energy_above_the_lowest_kcal_per_mol": 3.21}

COC(=O)N1CNCC[C@H]1CC[C@@H](OC)c1nncn1C(N)=O:

{"conformer": "1", "shape": "C1-O2-C3-O4 -1°; O2-C3-N5-C6 5°; C9-C10-C11-C12 73°; C10-C11-C12-C13 170°; C11-C12-C13-O14 -176°; hydrogen bond N22-H···O14 1.85 Å", "energy_above_the_lowest_kcal_per_mol": 0.00}
{"conformer": "2", "shape": "C1-O2-C3-O4 5°; O2-C3-N5-C6 34°; C9-C10-C11-C12 173°; C10-C11-C12-C13 59°; C11-C12-C13-O14 152°", "energy_above_the_lowest_kcal_per_mol": 1.38}
{"conformer": "3", "shape": "C1-O2-C3-O4 0°; O2-C3-N5-C6 -9°; C9-C10-C11-C12 -97°; C10-C11-C12-C13 -72°; C11-C12-C13-O14 171°; hydrogen bond N22-H···O14 1.96 Å", "energy_above_the_lowest_kcal_per_mol": 3.19}
{"conformer": "4", "shape": "C1-O2-C3-O4 -1°; O2-C3-N5-C6 -4°; C9-C10-C11-C12 69°; C10-C11-C12-C13 106°; C11-C12-C13-O14 154°; hydrogen bond N22-H···O4 1.88 Å", "energy_above_the_lowest_kcal_per_mol": 3.67}
{"conformer": "5", "shape": "C1-O2-C3-O4 1°; O2-C3-N5-C6 33°; C9-C10-C11-C12 -58°; C10-C11-C12-C13 -68°; C11-C12-C13-O14 73°; hydrogen bond N22-H···O14 1.83 Å", "energy_above_the_lowest_kcal_per_mol": 4.66}

COC(=O)N1CO[C@H](C(=O)O)[C@]2(N)C[C@H](Cl)CC[C@@]12OC(F)(F)F:

{"conformer": "1", "shape": "C1-O2-C3-O4 0°; O2-C3-N5-C6 -11°; O7-C8-C9-O10 -8°; C8-C9-O11-H31 -178°; C8-C12-N13-H32 -74°; C8 on C12 equatorial; N13 on C12 axial; Cl16 on C15 equatorial; O20 on C19 axial; N5 on C19 equatorial", "energy_above_the_lowest_kcal_per_mol": 0.00}
{"conformer": "2", "shape": "C1-O2-C3-O4 1°; O2-C3-N5-C6 -4°; O7-C8-C9-O10 -8°; C8-C9-O11-H31 -177°; C8-C12-N13-H32 55°; C8 on C12 equatorial; N13 on C12 axial; Cl16 on C15 equatorial; O20 on C19 axial; N5 on C19 equatorial", "energy_above_the_lowest_kcal_per_mol": 0.91}
{"conformer": "3", "shape": "C1-O2-C3-O4 3°; O2-C3-N5-C6 176°; O7-C8-C9-O10 -7°; C8-C9-O11-H31 -177°; C8-C12-N13-H32 54°; C8 on C12 equatorial; N13 on C12 axial; Cl16 on C15 equatorial; O20 on C19 axial; N5 on C19 equatorial", "energy_above_the_lowest_kcal_per_mol": 2.34}
{"conformer": "4", "shape": "C1-O2-C3-O4 -1°; O2-C3-N5-C6 166°; O7-C8-C9-O10 157°; C8-C9-O11-H31 2°; C8-C12-N13-H32 -66°; C8 on C12 equatorial; N13 on C12 axial; Cl16 on C15 equatorial; O20 on C19 axial; N5 on C19 equatorial; hydrogen bond O11-H···O7 2.00 Å", "energy_above_the_lowest_kcal_per_mol": 5.30}